Geometry, computed (isolated molecules, Å, at the energy minimum):

30
C12H15NO2
H 1.0395 -1.9178 1.3456
O 0.0180 -1.6028 -2.8010
H -2.3220 -0.6550 1.6756
C -0.3990 -1.1385 -1.7710
C 2.1782 0.4306 1.1613
O -3.1037 0.8780 0.5289
H -0.8973 -2.4135 -0.0671
C -2.4398 -0.3605 0.6241
H -1.4713 0.7289 -2.0422
H -4.8505 1.8002 0.9497
H -0.5065 0.5607 0.4802
H -4.3733 0.5661 2.1366
C -0.3039 -1.5233 -0.2818
H -5.0135 0.0753 0.5517
C 2.5469 -0.1661 -1.1350
H 1.7399 0.2152 2.1280
H 1.5664 -2.5279 -0.2146
H 3.7606 1.1858 -2.2696
H 2.3871 -0.8399 -1.9665
N -1.1359 -0.0302 -1.4735
C 3.3175 0.9786 -1.3057
H 3.1069 2.2463 1.8268
C -4.4030 0.8186 1.0725
C 1.9658 -0.4517 0.1022
H -3.0140 -1.1415 0.1091
H 4.1213 2.7413 -0.3773
C -1.0900 -0.2117 -0.0213
C 3.5207 1.8530 -0.2431
C 2.9501 1.5756 0.9936
C 1.1047 -1.6737 0.2839

Structure: COC[C@@H]1NC(=O)[C@H]1Cc1ccccc1

30
C12H8ClN5O4
O -0.8642 0.5623 -0.5934
N -0.9860 1.2044 2.8907
H 1.3677 -0.6735 -2.3900
H -2.9494 1.4672 -1.9315
C 0.5423 -3.1166 0.8346
H 0.1063 -2.4672 4.1448
C -0.2461 -1.0678 2.5426
C 0.1696 2.4111 -1.6280
H -1.5337 2.5129 -0.3579
C -0.2263 -0.8596 1.1575
O 1.3995 -0.8789 -1.4451
Cl 3.1875 2.4999 -3.8050
O -0.2991 -2.2356 -2.0181
H 0.8592 -3.9137 0.1765
C 0.4938 -3.3330 2.2241
C 1.8914 2.6076 -2.7360
N 0.7452 3.4422 -1.0845
H 0.7669 -4.3009 2.6187
C -1.1419 1.8799 -1.1472
C 0.2096 -1.8925 0.2970
H -1.6897 1.1622 -2.9494
O 1.9266 3.5856 -1.8376
C 0.1239 -2.3187 3.0739
C -0.7106 0.4220 0.7364
C -0.6376 0.0378 3.3532
H -0.6439 -0.0593 4.4317
N -1.0448 1.3902 1.5361
N 0.8563 1.8409 -2.6810
N -2.0413 1.7860 -2.2351
C 0.3687 -1.6950 -1.1782

Structure: N[C@@H](Oc1nncc2cccc(C(=O)O)c12)c1noc(Cl)n1

43
C13H22N4O2S2
C 0.2856 2.7803 0.7806
H 2.0106 2.1131 -1.2550
H 3.4330 3.7866 0.6601
H -0.3059 2.6573 -0.1328
H 2.0069 5.6630 -0.0636
C -2.6475 -1.5310 -0.6160
H -1.4248 -0.8630 3.3117
H 2.0686 1.9813 1.6412
H -2.6980 -0.4759 -0.3516
C 1.6549 4.6388 -0.2000
C -0.0054 -0.1181 0.4383
C 1.5142 1.8777 0.6992
H 1.1249 4.6037 -1.1567
C -0.7050 -1.2330 -2.1607
H 3.4944 3.9137 -1.0904
H 0.3377 -1.4797 -2.3587
H -1.3070 -1.5464 -3.0131
N 2.4516 2.2752 -0.3555
C -0.2242 -1.5879 0.2540
S -0.6394 -2.3254 1.8442
N -2.2009 -4.1442 -1.4033
O 0.5271 -2.2170 2.6615
H -0.7924 -0.1531 -2.0509
S -1.7214 -5.6894 -1.6956
H 1.2086 4.3767 1.8844
H -0.3456 2.4818 1.6202
C -0.0755 -5.2962 -1.5103
H 2.0839 -0.2185 0.4347
N -1.7747 -1.3067 2.4747
H -3.0850 -2.1231 0.1840
O -1.2746 -3.5874 1.6196
N 0.1035 -4.0330 -1.2349
H -0.1743 4.8867 0.9324
C -1.2055 -1.9448 -0.8933
H 0.7279 -6.0094 -1.6076
H 0.7294 -2.0741 0.0376
H -0.8904 0.4981 0.5298
C 0.7040 4.2407 0.9229
C 2.8391 3.6794 -0.2520
H -2.6443 -1.7959 2.6314
C 1.2112 0.4211 0.5169
C -1.1257 -3.4278 -1.1699
H -3.2493 -1.6945 -1.5077

Structure: CC(C)(c1ncsn1)[C@@H](/C=C/[C@@H]1CCCCN1)S(N)(=O)=O

15
C5H7NO2
C 0.9866 0.3079 -0.1418
N 0.1116 1.3010 -0.4556
H 0.4480 2.1181 -0.9410
H 0.9212 -2.0669 -1.2497
O 0.6713 -2.1798 -0.3286
H 1.0544 -1.2792 1.4397
C 1.1493 -1.0581 0.3825
O -1.9241 2.2402 -0.5658
C -1.2548 1.2986 -0.2049
H -1.5183 -0.8254 0.0228
H 3.2463 -0.0537 -0.4006
C 2.2079 -0.1696 -0.1541
H -1.4108 0.0666 1.5317
H -2.8839 0.1987 0.5488
C -1.8047 0.1017 0.5167

Structure: CC(=O)NC1=C[C@@H]1O

20
C6H11NO2
C -1.2719 -0.9738 -1.7563
C -0.0738 -1.4902 -1.0174
N -1.4386 -0.1477 1.7152
O -2.3192 -0.6725 -1.2271
C -0.1114 0.0946 1.5491
H 2.1498 1.4710 0.9773
H 1.2041 0.1510 -1.6218
H 0.4429 -2.2199 -1.6416
C 1.2723 1.8595 0.4645
H -2.0452 -0.1692 0.9111
H 1.7722 -0.7351 -0.2150
H -1.7006 -0.6849 2.5231
C 0.8808 -0.3298 -0.6950
H -0.4023 -1.9782 -0.1010
H 1.5805 2.3026 -0.4820
H 0.8384 2.6418 1.0851
H -0.6254 1.1428 -0.2441
C 0.2741 0.7360 0.2226
H -1.1471 -0.8222 -2.8432
O 0.7205 -0.1757 2.3964

Structure: C[C@@H](CCC=O)C(N)=O

36
C11H19F2NO3
H 3.3332 1.3195 -1.4483
H -3.2392 -1.2265 -2.6634
H -3.5119 0.5047 -2.9624
C -1.8585 1.3268 2.5773
H 1.7160 1.9118 0.4407
H 0.3928 -2.8432 -0.2896
H 0.9885 0.4869 -1.6387
C 3.5415 0.4167 -0.8722
C -0.0843 -0.7405 -0.2514
H 2.6862 -0.9825 0.4399
H -0.9003 -2.4232 0.8446
H -0.4944 1.3103 0.2190
C 1.1961 -0.3902 -1.0228
H -1.6593 -1.7453 -1.2419
H 0.7691 -2.0464 1.2450
H -1.8585 2.2550 1.9935
C -1.5745 0.1486 1.6566
O -1.1730 1.2470 -2.0557
C -2.7692 -0.2879 -2.9499
H 2.6993 1.1171 1.6884
H 1.4503 -1.2161 -1.6880
C -1.6454 0.1221 -2.0281
O -0.9470 1.4103 3.6560
C 0.0529 -2.0972 0.4292
F 4.5836 0.6858 -0.0385
O 0.7747 0.5173 1.6355
H -0.0703 1.2868 3.2785
H -2.3681 -0.3873 -3.9573
C -0.3610 0.3779 0.7778
H -2.4364 -0.0146 1.0065
C 1.9277 0.9576 0.9400
H -2.8461 1.2185 3.0225
H -1.4377 -0.7437 2.2696
N -1.2025 -0.8530 -1.1892
C 2.3591 -0.0821 -0.0844
F 3.9666 -0.5409 -1.7388

Structure: CC(=O)N[C@@]1(C)C[C@@H](C(F)F)CO[C@@H]1CCO